Deprotonation enthalpies of CS(=O)(=O)CNC(=O)c1cccc(CO)c1 (calculated, gas phase, 298.15 K, machine-learned potential, ±3 kJ/mol)

{"ion_formed": "CS(=O)(=O)C[N-]C(=O)c1cccc(CO)c1", "atom": "N", "deprotonation_enthalpy_kj_per_mol": 1398.9}
{"ion_formed": "CS(=O)(=O)CNC(=O)c1cccc(C[O-])c1", "atom": "O", "deprotonation_enthalpy_kj_per_mol": 1493.5}
{"ion_formed": "CS(=O)(=O)[CH-]NC(=O)c1cccc(CO)c1", "atom": "C", "deprotonation_enthalpy_kj_per_mol": 1494.4}
{"ion_formed": "[CH2-]S(=O)(=O)CNC(=O)c1cccc(CO)c1", "atom": "C", "deprotonation_enthalpy_kj_per_mol": 1495.0}